Reaction energies (computed, gas phase, 298.15 K, from a machine-learned potential, ±0.7 kcal/mol)

reaction,type,ΔH (kcal/mol),Gibbs energy of reaction (kcal/mol)
CC(=O)NC1CCCC(N)N1 + chlorine (ClCl) = CC(=O)NC1CCCC(N)(Cl)N1 + hydrogen chloride (Cl),chlorination of a saturated carbon,-37.5,-36.8